# Calculated bond dissociation enthalpy by substituent (isolated molecules, 298.15 K, ±0.6 kcal/mol)

| substituent | molecule | product | bond dissociation enthalpy (kcal/mol) |
| --- | --- | --- | --- |
| mercapto | FC(Br)CCS | FC(Br)[CH]CS + [H] | 97.2 |
| H | CCC(F)Br | C[CH]C(F)Br + [H] | 97.3 |
| ethyl | CCCCC(F)Br | CCC[CH]C(F)Br + [H] | 97.7 |
| methylsulfonyl | CS(=O)(=O)CCC(F)Br | CS(=O)(=O)C[CH]C(F)Br + [H] | 97.7 |
| vinyl | C=CCCC(F)Br | C=CC[CH]C(F)Br + [H] | 98.1 |
| 4-(trifluoromethyl)phenyl | FC(Br)CCc1ccc(C(F)(F)F)cc1 | FC(Br)[CH]Cc1ccc(C(F)(F)F)cc1 + [H] | 98.1 |